Bond strengths (calculated, isolated molecules, 298.15 K, machine-learned potential, ±0.6 kcal/mol):

NC(=O)c1ccc2cc(C3CC3)oc2c1

| bond | radicals formed | bond dissociation enthalpy (kcal/mol) |
| --- | --- | --- |
| C-N | amino radical ([NH2]) + O=[C]c1ccc2cc(C3CC3)oc2c1 | 97.4 |
| C-C | N[C]=O + [c]1ccc2cc(C3CC3)oc2c1 | 102.3 |
| C-C | NC(=O)c1ccc2c[c]oc2c1 + [CH]1CC1 | 123.0 |
| N-H | [NH]C(=O)c1ccc2cc(C3CC3)oc2c1 + hydrogen atom ([H]) | 109.9 |
| C-H | NC(=O)c1[c]cc2cc(C3CC3)oc2c1 + hydrogen atom ([H]) | 111.2 |
| C-H | NC(=O)c1c[c]c2cc(C3CC3)oc2c1 + hydrogen atom ([H]) | 113.5 |
| C-H | NC(=O)c1ccc2[c]c(C3CC3)oc2c1 + hydrogen atom ([H]) | 120.4 |
| C-H | NC(=O)c1ccc2cc([C]3CC3)oc2c1 + hydrogen atom ([H]) | 96.3 |
| C-H | NC(=O)c1ccc2cc(C3[CH]C3)oc2c1 + hydrogen atom ([H]) | 109.2 |
| C-H | NC(=O)c1[c]c2oc(C3CC3)cc2cc1 + hydrogen atom ([H]) | 113.3 |

NCCC=NCS

| bond | radicals formed | bond dissociation enthalpy (kcal/mol) |
| --- | --- | --- |
| C-N | amino radical ([NH2]) + [CH2]CC=NCS | 87.5 |
| C-C | [CH2]N + [CH2]C=NCS | 72.3 |
| C-C | [CH2]CN + [CH]=NCS | 92.7 |
| C-N | [N]=CCCN + [CH2]S | 68.8 |
| C-S | [CH2]N=CCCN + sulfanyl radical ([SH]) | 63.1 |
| N-H | [NH]CCC=NCS + hydrogen atom ([H]) | 101.0 |
| C-H | N[CH]CC=NCS + hydrogen atom ([H]) | 93.2 |
| C-H | NC[CH]C=NCS + hydrogen atom ([H]) | 89.6 |
| C-H | NCC[C]=NCS + hydrogen atom ([H]) | 97.5 |
| C-H | NCCC=N[CH]S + hydrogen atom ([H]) | 84.1 |
| S-H | NCCC=NC[S] + hydrogen atom ([H]) | 88.3 |

COCNS(=O)(=O)c1cccc(SC)c1

| bond | radicals formed | bond dissociation enthalpy (kcal/mol) |
| --- | --- | --- |
| C-O | methyl radical ([CH3]) + CSc1cccc(S(=O)(=O)NC[O])c1 | 83.7 |
| C-O | methoxy radical (C[O]) + [CH2]NS(=O)(=O)c1cccc(SC)c1 | 84.0 |
| C-N | [CH2]OC + CSc1cccc(S([NH])(=O)=O)c1 | 89.4 |
| N-S | COC[NH] + CSc1cccc([S](=O)=O)c1 | 74.3 |
| C-S | COCN[S](=O)=O + CSc1c[c]ccc1 | 85.1 |
| C-S | COCNS(=O)(=O)c1c[c]ccc1 + C[S] | 87.2 |
| C-S | COCNS(=O)(=O)c1cccc([S])c1 + methyl radical ([CH3]) | 68.8 |
| C-H | [CH2]OCNS(=O)(=O)c1cccc(SC)c1 + hydrogen atom ([H]) | 96.4 |
| C-H | CO[CH]NS(=O)(=O)c1cccc(SC)c1 + hydrogen atom ([H]) | 94.4 |
| N-H | COC[N]S(=O)(=O)c1cccc(SC)c1 + hydrogen atom ([H]) | 104.1 |
| C-H | COCNS(=O)(=O)c1[c]ccc(SC)c1 + hydrogen atom ([H]) | 115.0 |
| C-H | COCNS(=O)(=O)c1c[c]cc(SC)c1 + hydrogen atom ([H]) | 113.1 |
| C-H | COCNS(=O)(=O)c1cc[c]c(SC)c1 + hydrogen atom ([H]) | 113.2 |
| C-H | [CH2]Sc1cccc(S(=O)(=O)NCOC)c1 + hydrogen atom ([H]) | 94.6 |
| C-H | COCNS(=O)(=O)c1[c]c(SC)ccc1 + hydrogen atom ([H]) | 113.7 |

Cc1nc2ccc(C(=O)O)cc2[nH]1

| bond | radicals formed | bond dissociation enthalpy (kcal/mol) |
| --- | --- | --- |
| C-C | methyl radical ([CH3]) + O=C(O)c1ccc2n[c][nH]c2c1 | 110.4 |
| C-C | Cc1nc2cc[c]cc2[nH]1 + O=[C]O | 108.4 |
| C-O | Cc1nc2ccc([C]=O)cc2[nH]1 + hydroxyl radical ([OH]) | 109.3 |
| C-H | [CH2]c1nc2ccc(C(=O)O)cc2[nH]1 + hydrogen atom ([H]) | 90.9 |
| C-H | Cc1nc2[c]cc(C(=O)O)cc2[nH]1 + hydrogen atom ([H]) | 114.8 |
| C-H | Cc1nc2c[c]c(C(=O)O)cc2[nH]1 + hydrogen atom ([H]) | 114.1 |
| O-H | Cc1nc2ccc(C([O])=O)cc2[nH]1 + hydrogen atom ([H]) | 109.1 |
| C-H | Cc1nc2ccc(C(=O)O)[c]c2[nH]1 + hydrogen atom ([H]) | 114.6 |
| N-H | CC1=Nc2ccc(C(=O)O)cc2[N]1 + hydrogen atom ([H]) | 100.0 |

Cc1cc(C(=O)c2cc(F)oc2Br)c(N)c(O)c1F

| bond | radicals formed | bond dissociation enthalpy (kcal/mol) |
| --- | --- | --- |
| C-C | methyl radical ([CH3]) + Nc1c(C(=O)c2cc(F)oc2Br)c[c]c(F)c1O | 107.2 |
| C-C | Cc1c[c]c(N)c(O)c1F + O=[C]c1cc(F)oc1Br | 102.9 |
| C-C | Cc1cc([C]=O)c(N)c(O)c1F + Fc1c[c]c(Br)o1 | 104.5 |
| C-F | Cc1cc(C(=O)c2c[c]oc2Br)c(N)c(O)c1F + fluorine atom ([F]) | 130.2 |
| C-Br | Cc1cc(C(=O)c2[c]oc(F)c2)c(N)c(O)c1F + bromine atom ([Br]) | 84.3 |
| C-N | Cc1cc(C(=O)c2cc(F)oc2Br)[c]c(O)c1F + amino radical ([NH2]) | 109.9 |
| C-O | Cc1cc(C(=O)c2cc(F)oc2Br)c(N)[c]c1F + hydroxyl radical ([OH]) | 113.9 |
| C-F | Cc1[c]c(O)c(N)c(C(=O)c2cc(F)oc2Br)c1 + fluorine atom ([F]) | 126.8 |
| C-H | [CH2]c1cc(C(=O)c2cc(F)oc2Br)c(N)c(O)c1F + hydrogen atom ([H]) | 89.4 |
| C-H | Cc1[c]c(C(=O)c2cc(F)oc2Br)c(N)c(O)c1F + hydrogen atom ([H]) | 112.5 |
| C-H | Cc1cc(C(=O)c2[c]c(F)oc2Br)c(N)c(O)c1F + hydrogen atom ([H]) | 122.1 |
| N-H | Cc1cc(C(=O)c2cc(F)oc2Br)c([NH])c(O)c1F + hydrogen atom ([H]) | 89.3 |
| O-H | Cc1cc(C(=O)c2cc(F)oc2Br)c(N)c([O])c1F + hydrogen atom ([H]) | 79.0 |

Nc1ccc(Cl)o1

| bond | radicals formed | bond dissociation enthalpy (kcal/mol) |
| --- | --- | --- |
| C-N | amino radical ([NH2]) + Clc1cc[c]o1 | 111.4 |
| C-Cl | Nc1cc[c]o1 + chlorine atom ([Cl]) | 101.6 |
| N-H | [NH]c1ccc(Cl)o1 + hydrogen atom ([H]) | 77.5 |
| C-H | Nc1[c]cc(Cl)o1 + hydrogen atom ([H]) | 120.6 |
| C-H | Nc1c[c]c(Cl)o1 + hydrogen atom ([H]) | 120.8 |

O=CCC(=O)NCC(=O)O

| bond | radicals formed | bond dissociation enthalpy (kcal/mol) |
| --- | --- | --- |
| C-C | formyl radical ([CH]=O) + [CH2]C(=O)NCC(=O)O | 79.2 |
| C-C | [CH2]C=O + O=[C]NCC(=O)O | 80.9 |
| C-N | O=[C]CC=O + [NH]CC(=O)O | 98.6 |
| C-N | [NH]C(=O)CC=O + [CH2]C(=O)O | 93.3 |
| C-C | [CH2]NC(=O)CC=O + O=[C]O | 84.8 |
| C-O | O=[C]CNC(=O)CC=O + hydroxyl radical ([OH]) | 109.4 |
| C-H | O=[C]CC(=O)NCC(=O)O + hydrogen atom ([H]) | 89.9 |
| C-H | O=C[CH]C(=O)NCC(=O)O + hydrogen atom ([H]) | 90.3 |
| N-H | O=CCC(=O)[N]CC(=O)O + hydrogen atom ([H]) | 110.0 |
| C-H | O=CCC(=O)N[CH]C(=O)O + hydrogen atom ([H]) | 85.2 |
| O-H | [O]C(=O)CNC(=O)CC=O + hydrogen atom ([H]) | 110.4 |